## Electron affinities of radicals (calculated, isolated molecules, 298.15 K, ±0.6 kcal/mol)

radical,anion,electron affinity (kcal/mol)
CN=C(Cc1ccc([NH])cc1)P(C)C,CN=C(Cc1ccc([NH-])cc1)P(C)C,42.0